Conformers, computed (isolated molecules, atoms numbered as in the SMILES, hydrogens last, ±0.004 eV):

C=C(c1cc(CN)nnn1)N(C)C:

conformer	shape	relative energy (eV)
1	C1-C2-C3-C4 -149°; C4-C5-C6-N7 14°; C5-C6-N7-H19 -166°; C1-C2-N11-C12 7°	0.000
2	C1-C2-C3-C4 147°; C4-C5-C6-N7 -128°; C5-C6-N7-H19 62°; C1-C2-N11-C12 -7°	0.010
3	C1-C2-C3-C4 149°; C4-C5-C6-N7 171°; C5-C6-N7-H19 -61°; C1-C2-N11-C12 122°	0.023
4	C1-C2-C3-C4 75°; C4-C5-C6-N7 18°; C5-C6-N7-H19 78°; C1-C2-N11-C12 6°	0.127

C=C(c1cc2cc([Si](C)(C)C)ccc2cc1C)N(C)C:

conformer	shape	relative energy (eV)
1	C1-C2-C3-C4 61°; C6-C7-Si8-C9 2°; C1-C2-N18-C19 -2°	0.000
2	C1-C2-C3-C4 -61°; C6-C7-Si8-C9 -169°; C1-C2-N18-C19 139°	0.018
3	C1-C2-C3-C4 114°; C6-C7-Si8-C9 120°; C1-C2-N18-C19 2°	0.058

C=C(c1ccc(C(C)C)cc1)S(=O)(=O)c1nnn[nH]1:

conformer	shape	relative energy (eV)
1	C1-C2-C3-C4 59°; C5-C6-C7-C8 120°; C1-C2-S12-O13 -2°; C2-S12-C15-N16 61°	0.000
2	C1-C2-C3-C4 59°; C5-C6-C7-C8 66°; C1-C2-S12-O13 -4°; C2-S12-C15-N16 64°	0.000
3	C1-C2-C3-C4 59°; C5-C6-C7-C8 -25°; C1-C2-S12-O13 -5°; C2-S12-C15-N16 66°	0.014
4	C1-C2-C3-C4 133°; C5-C6-C7-C8 114°; C1-C2-S12-O13 7°; C2-S12-C15-N16 70°	0.062

C=C(c1ccc2nonc2c1CN)C(F)F:

conformer	shape	relative energy (eV)
1	C1-C2-C3-C4 -85°; C10-C11-C12-N13 -92°; C11-C12-N13-H23 64°; C1-C2-C14-F15 1°	0.000
2	C1-C2-C3-C4 -127°; C10-C11-C12-N13 81°; C11-C12-N13-H23 180°; C1-C2-C14-F15 105°	0.021
3	C1-C2-C3-C4 -96°; C10-C11-C12-N13 63°; C11-C12-N13-H23 -61°; C1-C2-C14-F15 1°	0.039
4	C1-C2-C3-C4 101°; C10-C11-C12-N13 58°; C11-C12-N13-H23 -63°; C1-C2-C14-F15 -4°	0.040
5	C1-C2-C3-C4 111°; C10-C11-C12-N13 121°; C11-C12-N13-H23 -175°; C1-C2-C14-F15 145°	0.093

C=C(c1ccccc1)[C@@H](C)[C@@H]1CC[C@@H]2OCCCC[C@@H]2C1:

conformer	shape	relative energy (eV)
1	C1-C2-C3-C4 134°; C1-C2-C9-C10 -9°; C2-C9-C11-C12 -67°; C9 on C11 equatorial; O15 on C14 axial; C19 on C20 equatorial	0.000
2	C1-C2-C3-C4 -130°; C1-C2-C9-C10 103°; C2-C9-C11-C12 179°; C9 on C11 equatorial; O15 on C14 axial; C19 on C20 equatorial	0.003
3	C1-C2-C3-C4 -47°; C1-C2-C9-C10 -22°; C2-C9-C11-C12 72°; C9 on C11 equatorial; O15 on C14 axial; C19 on C20 equatorial	0.003
4	C1-C2-C3-C4 135°; C1-C2-C9-C10 -35°; C2-C9-C11-C12 62°; C9 on C11 equatorial; O15 on C14 axial; C19 on C20 equatorial	0.011
5	C1-C2-C3-C4 46°; C1-C2-C9-C10 -123°; C2-C9-C11-C12 -79°; C9 on C11 equatorial; O15 on C14 axial; C19 on C20 equatorial	0.037